A distorted molecule, computed positions (Å) and forces (eV/Å, ±0.009). Atoms in the order of the SMILES, hydrogens last

O=C(O)/C=C/CC(=O)O

Energy above the relaxed shape: 0.568 eV

Positions:
O1 2.627 -0.759 -1.411
C2 2.164 -1.384 -0.461
O3 2.788 -2.309 0.212
C4 0.804 -1.028 0.073
C5 0.029 -0.103 -0.460
C6 -1.349 0.232 0.062
C7 -1.514 1.797 0.251
O8 -0.683 2.540 -0.119
O9 -2.690 2.004 0.840
H10 3.671 -2.429 -0.297
H11 0.524 -1.689 0.951
H12 0.442 0.437 -1.322
H13 -2.151 -0.039 -0.619
H14 -1.536 -0.285 0.997
H15 -2.749 2.911 0.974

Forces:
O1 0.137 -1.185 0.794
C2 -1.470 3.262 -1.696
O3 2.695 -1.322 -0.803
C4 0.757 -2.553 1.815
C5 -0.540 0.630 -0.599
C6 0.544 1.321 -0.011
C7 0.021 -4.842 -0.118
O8 0.607 2.255 -0.172
O9 0.148 -1.398 -0.211
H10 -1.928 0.209 1.299
H11 -0.023 1.108 -1.041
H12 -0.371 -0.108 0.377
H13 0.026 -0.231 -0.263
H14 -0.078 0.072 0.135
H15 -0.525 2.782 0.493